Computed geometry (gas phase, Å, at the energy minimum):

FC(F)Cc1ccccc1Br, C8H7BrF2:

Rotational constants (GHz): 0.868, 0.693, 0.412

18
FC(F)Cc1ccccc1Br
H 0.8743 0.3465 2.2174
H -3.2399 -0.5715 0.2051
F 0.5353 2.5696 1.0177
H -1.4264 0.2820 1.6427
Br 2.2014 -0.9159 -1.5848
H -2.6984 -1.5663 -2.0044
C -0.5914 -1.2674 -1.7863
C 0.4159 -0.7839 -0.9601
C 1.5930 1.7393 0.8105
H -0.3382 -1.6973 -2.7438
C -2.2141 -0.6339 -0.1280
F 2.5980 2.1707 1.6169
C -1.9124 -1.1910 -1.3652
H 2.1207 -0.2806 1.1325
H 1.9125 1.8541 -0.2240
C 1.2181 0.3255 1.1838
C 0.1449 -0.2229 0.2881
C -1.1933 -0.1569 0.6821

CN(C)c1cc2cccc(Cl)c2[nH]1, C10H11ClN2:

Rotational constants (GHz): 1.238, 0.478, 0.352

24
CN(C)c1cc2cccc(Cl)c2[nH]1
C 1.2403 0.7547 0.1502
C -0.5507 -0.3896 -0.6099
C 0.3674 0.5638 -0.9735
H -0.7185 -1.5884 1.1362
H -0.6957 -0.6581 -3.1974
H -1.9280 0.5449 -2.7605
C 2.3439 1.5747 0.4059
Cl 0.8012 -1.2740 3.5967
N -1.5706 -0.9903 -1.3357
N -0.3181 -0.7819 0.6943
C 2.5085 0.6271 2.6428
H 3.0037 0.5772 3.6010
H -3.5519 -1.6182 -1.2570
C 0.7840 -0.1116 1.1652
H -2.7972 -1.4158 0.3201
C -1.6541 -0.5164 -2.7039
H -3.2938 0.0131 -0.6000
C -2.8722 -0.9962 -0.6791
C 2.9628 1.5008 1.6446
H 3.8165 2.1289 1.8548
H -2.4075 -1.0989 -3.2288
C 1.4105 -0.1792 2.4001
H 2.7110 2.2553 -0.3494
H 0.4087 1.0782 -1.9167

CC(=O)C[C@H]1C(=O)NC(=O)[C@@H]1C(F)F, C8H9F2NO3:

Rotational constants (GHz): 0.925, 0.561, 0.454

23
CC(=O)C[C@H]1C(=O)NC(=O)[C@@H]1C(F)F
C -1.4016 1.1505 -0.5716
O 3.0724 -0.8872 -1.3302
H -0.0301 -1.4007 1.3081
H 1.3156 0.8920 -0.0903
O -0.6686 1.0863 -1.5358
C 1.9420 -0.9457 -0.9204
F 1.7378 0.5442 2.4377
C -2.5761 2.0859 -0.5168
C 1.3521 -0.1471 0.2348
H 1.0535 -2.3121 -2.2435
C 2.2527 -0.2253 1.4401
H -2.6183 2.6011 0.4420
F 2.2990 -1.5000 1.9107
H -2.1139 -0.2740 0.8292
H -1.0017 0.8944 1.5087
O -1.3066 -2.1372 -1.0953
N 0.9392 -1.7486 -1.4167
H 3.2705 0.0973 1.2349
C -0.2743 -1.6135 -0.7663
C -1.1836 0.2639 0.6355
H -2.5193 2.8012 -1.3308
H -3.4920 1.5012 -0.6131
C -0.0488 -0.7267 0.4492